## Enthalpies of isomers of C9H15F2N, computed (isolated molecules, 298.15 K, from a machine-learned potential, ±0.9 kJ/mol)

| isomer | enthalpy above the lowest of these (kJ/mol) |
| --- | --- |
| CN(C)[C@@H]1C=CCC[C@H]1C(F)F | 0 |
| CN(C)[C@@H]1C=CCC[C@@H]1C(F)F | 11 |